**Calculated reaction thermochemistry (gas phase, 298.15 K, from a machine-learned potential, ±2 kJ/mol)**

reaction: type | reaction enthalpy (kJ/mol)
- CC(O)C=CC#N + O → CC(O)C(O)CC#N: addition of water to the C=C bond | -52.6
- CC(O)C=CC#N + ClCl → N#CC=CC(O)CCl + Cl: chlorination of a saturated carbon | -119.4
- CC(O)C=CC#N + Cl → CC(O)CC(Cl)C#N: addition of hydrogen chloride to the C=C bond | -42.9
- CC(O)C=CC#N + O → CC(O)C=CC(N)=O: addition of water to the C≡N bond | -74.5
- CC(O)C=CC#N + C → C=CC(C)O + CC#N: exchange of groups with methane | 14.9
- CC(O)C=CC#N + BrBr → CC(O)C(Br)C(Br)C#N: addition of bromine to the C=C bond | -87.7
- CC(O)C=CC#N → C=CC=CC#N + O: loss of water | 31.2
- CC(O)C=CC#N + Br → CC(O)CC(Br)C#N: addition of hydrogen bromide to the C=C bond | -53.3
- CC(O)C=CC=O + [H][H] → CC(O)CCC=O: hydrogenation of the C=C bond | -115.7
- CC(O)C=CC=O + NO → CC(O)C=CC=NO + O: oxime formation | -57.1
- CC(O)C=CC=O + Br → CC(O)C(Br)CC=O: addition of hydrogen bromide to the C=C bond | -64.7
- CC(O)C=CC=O + O → CC(O)CC(O)C=O: addition of water to the C=C bond | -38.8
- CC(O)C=CC=O + O → CC(O)C=CC(O)O: hydration of the carbonyl group | -14.1
- CC(O)C=CC=O → CC(=O)C=CC=O + [H][H]: loss of hydrogen from the alcohol | 59.3
- CC(O)C=CC=O + ClCl → CC(O)(Cl)C=CC=O + Cl: chlorination of a saturated carbon | -133.5
- CC(O)C=CC=O + O → CC(O)C(O)CC=O: addition of water to the C=C bond | -49.6